## Calculated electron affinities of radicals (isolated molecules, 298.15 K, machine-learned potential, ±0.5 kcal/mol)

| radical | anion | electron affinity (kcal/mol) |
| --- | --- | --- |
| C1[N]C2COCNC2N1 | C1[N-]C2COCNC2N1 | 28.7 |
| C1[N]C2NCOCC2N1 | C1[N-]C2NCOCC2N1 | 29.3 |
| C1NC2COC[N]C2N1 | C1NC2COC[N-]C2N1 | 38.7 |
| [O]C(c1ccc2cnnnc2c1)c1nccc(CO)c1CCO | [O-]C(c1ccc2cnnnc2c1)c1nccc(CO)c1CCO | 76.3 |
| [O]Cc1ccnc(C(O)c2ccc3cnnnc3c2)c1CCO | [O-]Cc1ccnc(C(O)c2ccc3cnnnc3c2)c1CCO | 80.1 |